**Electron affinities of radicals, computed (gas phase, 298.15 K, ±3 kJ/mol)**

| radical | anion | electron affinity (kJ/mol) |
| --- | --- | --- |
| N#C[CH]Cc1cccc(C(N)=O)c1 | N#C[CH-]Cc1cccc(C(N)=O)c1 | 195 |
| N#CCCc1cccc(C([NH])=O)c1 | N#CCCc1cccc(C([NH-])=O)c1 | 319 |
| Cc1nc2ccc(C[NH])cc2n1C | Cc1nc2ccc(C[NH-])cc2n1C | 103 |
| CP(C)c1cc(C(=O)[N]C2CCNc3cnoc32)ncn1 | CP(C)c1cc(C(=O)[N-]C2CCNc3cnoc32)ncn1 | 335 |
| CP(C)c1cc(C(=O)NC2CC[N]c3cnoc32)ncn1 | CP(C)c1cc(C(=O)NC2CC[N-]c3cnoc32)ncn1 | 181 |
| [C]#Cc1cc(C2CC2)oc1F | [C-]#Cc1cc(C2CC2)oc1F | 291 |
| N#Cc1ccc([CH]C(=O)C=C(O)C(F)(F)F)cc1 | N#Cc1ccc([CH-]C(=O)C=C(O)C(F)(F)F)cc1 | 324 |
| N#Cc1ccc(CC(=O)C=C([O])C(F)(F)F)cc1 | N#Cc1ccc(CC(=O)C=C([O-])C(F)(F)F)cc1 | 385 |